**Calculated vibrations (isolated molecules, harmonic)**

CC(=O)/N=C\CC(=O)O, C5H7NO3

Vibrational wavenumbers, cm⁻¹: 64, 88, 110, 142, 172, 202, 330, 412, 460, 497, 600, 639, 672, 732, 834, 851, 864, 943, 980, 1022, 1070, 1076, 1189, 1258, 1287, 1299, 1402, 1426, 1435, 1473, 1483, 1484, 1703, 1728, 1837, 3059, 3078, 3132, 3133, 3154, 3179, 3457
Zero-point energy: 77.1 kcal/mol
Entropy at 298.15 K (vibrations below 60 cm^-1 counted as 60): 394.6 J/(mol K)
Rotational constants (GHz): 3.859, 0.995, 0.865

CC(=O)N[C@H]1C[C@H](OC(C)=O)CC[C@@H]1S, C10H17NO3S

Vibrational wavenumbers, cm⁻¹: 38, 42, 48, 62, 69, 86, 88, 103, 148, 195, 198, 228, 245, 297, 314, 344, 354, 390, 445, 460, 477, 511, 522, 613, 625, 641, 654, 708, 750, 821, 858, 892, 910, 921, 949, 979, 988, 1003, 1028, 1046, 1060, 1071, 1074, 1093, 1108, 1140, 1162, 1191, 1238, 1267, 1273, 1290, 1302, 1317, 1341, 1357, 1372, 1379, 1394, 1406, 1408, 1414, 1429, 1479, 1480, 1487, 1488, 1492, 1495, 1509, 1540, 1742, 1787, 2705, 3038, 3045, 3056, 3057, 3062, 3067, 3068, 3098, 3102, 3115, 3115, 3136, 3142, 3156, 3183, 3628
Zero-point energy: 167.8 kcal/mol
Entropy at 298.15 K (vibrations below 60 cm^-1 counted as 60): 555.1 J/(mol K)
Rotational constants (GHz): 0.669, 0.355, 0.259

NNc1ccc(Br)cc1, C6H7BrN2

Vibrational wavenumbers, cm⁻¹: 78, 134, 175, 256, 284, 314, 374, 420, 480, 518, 577, 639, 693, 712, 820, 832, 843, 939, 948, 969, 1022, 1100, 1124, 1173, 1198, 1296, 1315, 1329, 1339, 1426, 1513, 1531, 1631, 1648, 1693, 3176, 3198, 3210, 3214, 3451, 3564, 3599
Zero-point energy: 78.3 kcal/mol
Entropy at 298.15 K (vibrations below 60 cm^-1 counted as 60): 383.7 J/(mol K)
Rotational constants (GHz): 4.767, 0.454, 0.416

C#Cc1c(NS(=O)(=O)c2coc(OC)c2)ncnc1C(=O)O, C12H9N3O6S

Vibrational wavenumbers, cm⁻¹: 12, 25, 39, 60, 66, 99, 104, 118, 120, 137, 172, 182, 201, 224, 235, 273, 283, 309, 336, 378, 384, 394, 424, 442, 506, 517, 536, 547, 548, 599, 610, 620, 633, 654, 665, 677, 688, 710, 739, 744, 768, 771, 803, 837, 840, 873, 965, 974, 990, 1004, 1076, 1141, 1154, 1177, 1189, 1198, 1205, 1224, 1234, 1244, 1310, 1321, 1357, 1366, 1404, 1419, 1436, 1475, 1476, 1503, 1506, 1515, 1595, 1601, 1621, 1658, 1839, 2162, 3038, 3112, 3181, 3201, 3289, 3311, 3455, 3566, 3609
Zero-point energy: 133.0 kcal/mol
Entropy at 298.15 K (vibrations below 60 cm^-1 counted as 60): 611.9 J/(mol K)
Rotational constants (GHz): 0.420, 0.151, 0.141

C[C@H](C=O)CCBr, C5H9BrO

Vibrational wavenumbers, cm⁻¹: 46, 96, 116, 188, 224, 282, 309, 349, 478, 574, 655, 773, 872, 916, 933, 967, 1023, 1090, 1118, 1170, 1175, 1253, 1296, 1310, 1376, 1398, 1410, 1431, 1470, 1494, 1506, 1511, 1776, 2919, 3027, 3038, 3041, 3089, 3114, 3115, 3129, 3182
Zero-point energy: 83.3 kcal/mol
Entropy at 298.15 K (vibrations below 60 cm^-1 counted as 60): 388.8 J/(mol K)
Rotational constants (GHz): 3.078, 0.834, 0.750